**Geometry and vibrations of CC(C)C/N=C\CS(C)(=O)=O, C7H15NO2S, computed (gas phase, Å, at the energy minimum)**

Vibrational wavenumbers, cm⁻¹: 37, 39, 52, 95, 150, 186, 210, 224, 232, 270, 301, 311, 355, 366, 382, 441, 466, 491, 547, 580, 698, 780, 845, 856, 921, 931, 940, 960, 970, 984, 991, 1013, 1059, 1154, 1162, 1178, 1193, 1214, 1253, 1281, 1322, 1353, 1374, 1381, 1397, 1406, 1420, 1422, 1452, 1461, 1464, 1475, 1496, 1500, 1511, 1520, 1706, 2985, 3020, 3028, 3044, 3056, 3059, 3073, 3095, 3102, 3116, 3118, 3130, 3157, 3167, 3173
Zero-point energy: 138.8 kcal/mol
Entropy at 298.15 K (vibrations below 60 cm^-1 counted as 60): 475.2 J/(mol K)
Rotational constants (GHz): 1.902, 0.451, 0.433

26
CC(C)C/N=C\CS(C)(=O)=O
H 1.7657 -3.0150 -2.0942
H 0.1808 3.3120 0.9697
H -1.5044 2.5058 -0.6552
N -0.3112 0.9982 -1.2536
H 0.9820 1.7344 1.0522
C 1.8864 -2.0596 -1.5853
H -1.4779 -1.3208 -1.2254
C -1.2207 0.1233 2.2177
S -1.0219 1.8766 2.2836
H -0.4201 -2.1829 -0.0949
O -0.2928 2.2030 3.4720
H 0.4453 -0.9981 -2.7702
H 2.1028 -2.2690 -0.5357
C -0.6364 1.8970 -0.4176
C 0.0317 2.2339 0.8891
C 0.8296 0.1268 -1.0156
H -1.6629 -0.1549 1.2646
C 0.6294 -1.2118 -1.7148
H -0.7640 -2.8697 -1.6808
H -1.8936 -0.1245 3.0354
H 1.0155 -0.0587 0.0495
H 1.7169 0.6195 -1.4224
H -0.2550 -0.3522 2.3663
O -2.2962 2.4798 2.0261
H 2.7538 -1.5562 -2.0129
C -0.5827 -1.9369 -1.1478